Acidities of CC(=O)NCC(N)CC1CC1, calculated (gas phase, 298.15 K, from a machine-learned potential, ±0.5 kcal/mol)

ion formed	atom	deprotonation enthalpy (kcal/mol)
CC(=O)[N-]CC(N)CC1CC1	N	357.1
[CH2-]C(=O)NCC(N)CC1CC1	C	374.4
CC(=O)NCC([NH-])CC1CC1	N	379.2